Conformers of C#CC/C(=N\CC=O)OC (calculated, gas phase, atoms numbered as in the SMILES, hydrogens last, ±0.004 eV):

conformer	shape	ΔE (eV)
1	C2-C3-C4-N5 65°; C4-N5-C6-C7 154°; N5-C6-C7-O8 -158°; C3-C4-O9-C10 180°	0.000
2	C2-C3-C4-N5 68°; C4-N5-C6-C7 -124°; N5-C6-C7-O8 163°; C3-C4-O9-C10 179°	0.016
3	C2-C3-C4-N5 80°; C4-N5-C6-C7 91°; N5-C6-C7-O8 -127°; C3-C4-O9-C10 178°	0.027
4	C2-C3-C4-N5 -171°; C4-N5-C6-C7 -175°; N5-C6-C7-O8 164°; C3-C4-O9-C10 179°	0.072